## Enthalpies of isomers (computed, gas phase, 298.15 K, ±0.2 kcal/mol)

### C9H10F4N2O2S

isomer	enthalpy above the lowest of these (kcal/mol)
N#CNC(=O)[C@@H]1CC[C@@H](F)[C@@H](S)[C@@H]1OC(F)(F)F	0.0
N#CNC(=O)[C@@H]1CC[C@@H](F)[C@H](S)[C@@H]1OC(F)(F)F	1.0
N#CNC(=O)[C@@H]1CC[C@H](F)[C@@H](S)[C@@H]1OC(F)(F)F	1.1
N#CNC(=O)[C@@H]1CC[C@@H](F)[C@@H](S)[C@H]1OC(F)(F)F	2.1

### C3H4FNO3

isomer	enthalpy above the lowest of these (kcal/mol)
O=C(CO)O/N=C\F	0.0
O=C(CO)O/N=C/F	0.9